Reaction energies (computed, gas phase, 298.15 K, ±0.03 eV)

reaction                                                                                        reaction enthalpy (eV)
CS(=O)(=O)OC1CC(CO)CO1 + water (O) = CS(=O)(=O)O + OCC1COC(O)C1                                 0.127
CS(=O)(=O)OC1CC(CO)CO1 + methane (C) = CC1COC(OS(C)(=O)=O)C1 + methanol (CO)                    0.243
CS(=O)(=O)OC1CC(CO)CO1 + chlorine (ClCl) = CS(=O)(=O)OC1CC(C(O)Cl)CO1 + hydrogen chloride (Cl)  -1.476
CS(=O)(=O)OC1CC(CO)CO1 + ammonia (N) = NC1CC(CO)CO1 + CS(=O)(=O)O                               0.130
CS(=O)(=O)OC1CC(CO)CO1 + chlorine (ClCl) = O=S(=O)(CCl)OC1CC(CO)CO1 + hydrogen chloride (Cl)    -0.968
CS(=O)(=O)OC1CC(CO)CO1 = C=C1COC(OS(C)(=O)=O)C1 + water (O)                                     0.380
CS(=O)(=O)OC1CC(CO)CO1 = CS(=O)(=O)OC1CC(C=O)CO1 + hydrogen ([H][H])                            0.765
CS(=O)(=O)OC1CC(O)CO1 = CS(=O)(=O)OC1CC=CO1 + water (O)                                         0.403
CS(=O)(=O)OC1CC(O)CO1 = CS(=O)(=O)OC1CC(=O)CO1 + hydrogen ([H][H])                              0.839
CS(=O)(=O)OC1CC(O)CO1 + chlorine (ClCl) = CS(=O)(=O)OC1OCC(O)C1Cl + hydrogen chloride (Cl)      -1.076
CS(=O)(=O)OC1CC(O)CO1 + ammonia (N) = NC1CC(O)CO1 + CS(=O)(=O)O                                 0.126
CS(=O)(=O)OC1CC(O)CO1 + water (O) = CS(=O)(=O)O + OC1COC(O)C1                                   0.121
CS(=O)(=O)OC1CC(O)CO1 = CS(=O)(=O)OC1C=CCO1 + water (O)                                         0.504
CS(=O)(=O)OC1CC(O)CO1 + chlorine (ClCl) = CS(=O)(=O)OC1(Cl)CC(O)CO1 + hydrogen chloride (Cl)    -1.228
CS(=O)(=O)OC1CCCO1 + ammonia (N) = NC1CCCO1 + CS(=O)(=O)O                                       0.177
CS(=O)(=O)OC1CCCO1 + chlorine (ClCl) = CS(=O)(=O)OC1CCC(Cl)O1 + hydrogen chloride (Cl)          -1.405
CS(=O)(=O)OC1CCCO1 + chlorine (ClCl) = CS(=O)(=O)OC1OCCC1Cl + hydrogen chloride (Cl)            -1.225
CS(=O)(=O)OC1CCCO1 + water (O) = CS(=O)(=O)O + OC1CCCO1                                         0.182
CSC1CC(Br)CO1 + hydrogen chloride (Cl) = CSC1CC(Cl)CO1 + hydrogen bromide (Br)                  0.076
CSC1CC(Br)CO1 = CSC1CC=CO1 + hydrogen bromide (Br)                                              0.598
CSC1CC(Br)CO1 + hydrogen peroxide (OO) = CS(=O)C1CC(Br)CO1 + water (O)                          -2.236
CSC1CC(Br)CO1 + chlorine (ClCl) = CSC1OCC(Br)C1Cl + hydrogen chloride (Cl)                      -1.130
CSC1CC(Br)CO1 + chlorine (ClCl) = CSC1(Cl)CC(Br)CO1 + hydrogen chloride (Cl)                    -1.323
CSC1CC(Br)CO1 + ammonia (N) = CSC1CC(N)CO1 + hydrogen bromide (Br)                              0.150
CSC1CC(Br)CO1 = CSC1C=CCO1 + hydrogen bromide (Br)                                              0.706
CSC1CC(C#N)CO1 + chlorine (ClCl) = CSC1CC(Cl)(C#N)CO1 + hydrogen chloride (Cl)                  -1.084
CSC1CC(C#N)CO1 + water (O) = CSC1CC(C(N)=O)CO1                                                  -0.837
CSC1CC(C#N)CO1 + chlorine (ClCl) = N#CC1COC(SCCl)C1 + hydrogen chloride (Cl)                    -1.179
CSC1CC(C#N)CO1 + methane (C) = hydrogen cyanide (C#N) + CSC1CC(C)CO1                            0.336
CSC1CC(C#N)CO1 + hydrogen peroxide (OO) = CS(=O)C1CC(C#N)CO1 + water (O)                        -2.177
CSC1CC(C(=O)O)CO1 + methanol (CO) = COC(=O)C1COC(SC)C1 + water (O)                              -0.220
CSC1CC(C(=O)O)CO1 + chlorine (ClCl) = CSC1CC(C(=O)O)C(Cl)O1 + hydrogen chloride (Cl)            -1.358
CSC1CC(C(=O)O)CO1 = CSC1CCCO1 + carbon dioxide (O=C=O)                                          -0.258
CSC1CC(C(=O)O)CO1 + methylamine (CN) = CNC(=O)C1COC(SC)C1 + water (O)                           -0.321
CSC1CC(C(=O)O)CO1 + chlorine (ClCl) = O=C(O)C1COC(SCCl)C1 + hydrogen chloride (Cl)              -1.186
CSC1CC(C(=O)O)CO1 + methane (C) = CSC1CC(C)CO1 + formic acid (O=CO)                             0.379
CSC1CC(C(=O)O)CO1 + hydrogen peroxide (OO) = CS(=O)C1CC(C(=O)O)CO1 + water (O)                  -2.255
CSC1CC(C(C)(C)C)CO1 + hydrogen peroxide (OO) = CS(=O)C1CC(C(C)(C)C)CO1 + water (O)              -2.230
CSC1CC(C(C)(C)C)CO1 + chlorine (ClCl) = CSC1CC(C(C)(C)CCl)CO1 + hydrogen chloride (Cl)          -1.227
CSC1CC(C(C)(C)C)CO1 + chlorine (ClCl) = CSC1CC(C(C)(C)C)C(Cl)O1 + hydrogen chloride (Cl)        -1.413
CSC1CC(C(C)(C)C)CO1 + methane (C) = isobutane (CC(C)C) + CSC1CC(C)CO1                           0.161
CSC1CC(C(C)C)CO1 + methane (C) = ethane (CC) + CCC1COC(SC)C1                                    0.193
CSC1CC(C(C)C)CO1 + hydrogen peroxide (OO) = CC(C)C1COC(S(C)=O)C1 + water (O)                    -2.240
CSC1CC(C(C)C)CO1 + chlorine (ClCl) = CSC1CC(Cl)(C(C)C)CO1 + hydrogen chloride (Cl)              -1.375
CSC1CC(C(C)C)CO1 + methane (C) = propane (CCC) + CSC1CC(C)CO1                                   0.195
CSC1CC(C(C)C)CO1 + chlorine (ClCl) = CC(C)C1COC(SCCl)C1 + hydrogen chloride (Cl)                -1.204
CSC1CC(C(F)(F)F)CO1 + chlorine (ClCl) = CSC1OCC(C(F)(F)F)C1Cl + hydrogen chloride (Cl)          -1.138
CSC1CC(C(F)(F)F)CO1 + chlorine (ClCl) = CSC1CC(C(F)(F)F)C(Cl)O1 + hydrogen chloride (Cl)        -1.333
CSC1CC(C(F)(F)F)CO1 + methane (C) = CSC1CC(C)CO1 + fluoroform (FC(F)F)                          0.379
CSC1CC(C(F)(F)F)CO1 + hydrogen peroxide (OO) = CS(=O)C1CC(C(F)(F)F)CO1 + water (O)              -2.218
CSC1CC(C)CO1 + hydrogen peroxide (OO) = CC1COC(S(C)=O)C1 + water (O)                            -2.241
CSC1CC(C)CO1 + chlorine (ClCl) = CSC1OCC(C)C1Cl + hydrogen chloride (Cl)                        -1.266
CSC1CC(C)CO1 + chlorine (ClCl) = CSC1(Cl)CC(C)CO1 + hydrogen chloride (Cl)                      -1.374
CSC1CC(C=O)CO1 + hydrogen cyanide (C#N) = CSC1CC(C(O)C#N)CO1                                    -0.604
CSC1CC(C=O)CO1 + chlorine (ClCl) = CSC1CC(C=O)C(Cl)O1 + hydrogen chloride (Cl)                  -1.367
CSC1CC(C=O)CO1 + hydroxylamine (NO) = CSC1CC(C=NO)CO1 + water (O)                               -0.542
CSC1CC(C=O)CO1 + hydrogen peroxide (OO) = CSC1CC(C(=O)O)CO1 + water (O)                         -3.829
CSC1CC(C=O)CO1 + chlorine (ClCl) = CSC1OCC(C=O)C1Cl + hydrogen chloride (Cl)                    -1.173
CSC1CC(C=O)CO1 + methane (C) = formaldehyde (C=O) + CSC1CC(C)CO1                                0.439
CSC1CC(C=O)CO1 + hydrogen ([H][H]) = CSC1CC(CO)CO1                                              -0.788
CSC1CC(C=O)CO1 + hydrogen peroxide (OO) = CS(=O)C1CC(C=O)CO1 + water (O)                        -2.224
CSC1CC(CN)CO1 + chlorine (ClCl) = CSC1CC(CN)C(Cl)O1 + hydrogen chloride (Cl)                    -1.460
CSC1CC(CN)CO1 + methane (C) = methylamine (CN) + CSC1CC(C)CO1                                   0.215
CSC1CC(CN)CO1 + hydrogen peroxide (OO) = CS(=O)C1CC(CN)CO1 + water (O)                          -2.196
CSC1CC(CN)CO1 + chlorine (ClCl) = CSC1OCC(CN)C1Cl + hydrogen chloride (Cl)                      -1.257